# Reaction energies (computed, isolated molecules, 298.15 K, ±1.8 to 4 kJ/mol)

reaction: type, heat of reaction (kJ/mol), ΔG (kJ/mol)
- CSc1cccc(NCC#N)c1 + C (methane) = C#N (hydrogen cyanide) + CCNc1cccc(SC)c1: exchange of groups with methane, 23.6, 21.1
- CSc1cccc(NCC#N)c1 + ClCl (chlorine) = N#CCNc1cccc(SCCl)c1 + Cl (hydrogen chloride): chlorination of a saturated carbon, -111.1, -108.3
- CSc1cccc(NCC#N)c1 + ClCl (chlorine) = CSc1cc(Cl)cc(NCC#N)c1 + Cl (hydrogen chloride): chlorination of the aromatic ring, -122.7, -120.2
- CSc1cccc(NCC#N)c1 + O[N+](=O)[O-] (nitric acid) = CSc1cc(NCC#N)ccc1[N+](=O)[O-] + O (water): nitration of the aromatic ring with nitric acid, -107.4, -100.9
- CC(=O)CCC(C)C(F)(F)F + CN (methylamine) = CN=C(C)CCC(C)C(F)(F)F + O (water): imine formation with methylamine, -0.2, 4.0
- CC(=O)CCC(C)C(F)(F)F + C#N (hydrogen cyanide) = CC(CCC(C)(O)C#N)C(F)(F)F: addition of hydrogen cyanide to the carbonyl group, -39.8, 7.4
- CC(=O)CCC(C)C(F)(F)F + [H][H] (hydrogen) = CC(O)CCC(C)C(F)(F)F: hydrogenation of the C=O bond, -52.8, -14.9
- CC(=O)CCC(C)C(F)(F)F + NO (hydroxylamine) = CC(CCC(C)C(F)(F)F)=NO + O (water): oxime formation, -45.1, -39.6
- CCC(NC(=O)c1ccccc1)C(C)=O + ClCl (chlorine) = CCC(NC(=O)c1ccccc1)C(=O)CCl + Cl (hydrogen chloride): chlorination of a saturated carbon, -96.4, -93.2
- CCC(NC(=O)c1ccccc1)C(C)=O + CO (methanol) = CCC(NC(=O)c1ccccc1)C(C)(O)OC: addition of methanol to the carbonyl group, -37.1, 20.6
- CCC(NC(=O)c1ccccc1)C(C)=O + C#N (hydrogen cyanide) = CCC(NC(=O)c1ccccc1)C(C)(O)C#N: addition of hydrogen cyanide to the carbonyl group, -44.9, 6.5
- CCC(NC(=O)c1ccccc1)C(C)=O + NO (hydroxylamine) = CCC(NC(=O)c1ccccc1)C(C)=NO + O (water): oxime formation, -41.9, -36.2
- N=C(O)CCN + C (methane) = CCCN + N=CO: exchange of groups with methane, 44.7, 33.2
- N=C(O)CCN + [H][H] (hydrogen) = NCCC(N)O: hydrogenation of the C=N bond, -54.9, -19.7
- N=C(O)CCN + ClCl (chlorine) = N=C(O)CC(N)Cl + Cl (hydrogen chloride): chlorination of a saturated carbon, -138.0, -137.9
- N=C(O)CCN + C (methane) = CCC(=N)O + CN (methylamine): exchange of groups with methane, 29.8, 17.6
- CS(=O)(=O)c1ccns1 + O[N+](=O)[O-] (nitric acid) = CS(=O)(=O)c1sncc1[N+](=O)[O-] + O (water): nitration of the aromatic ring with nitric acid, -91.3, -83.7
- CS(=O)(=O)c1ccns1 + O[N+](=O)[O-] (nitric acid) = CS(=O)(=O)c1cc([N+](=O)[O-])ns1 + O (water): nitration of the aromatic ring with nitric acid, -99.0, -93.5
- CS(=O)(=O)c1ccns1 + ClCl (chlorine) = CS(=O)(=O)c1cc(Cl)ns1 + Cl (hydrogen chloride): chlorination of the aromatic ring, -116.4, -114.2
- CS(=O)(=O)c1ccns1 + ClCl (chlorine) = O=S(=O)(CCl)c1ccns1 + Cl (hydrogen chloride): chlorination of a saturated carbon, -94.0, -91.3
- OCCC=NCCl = O=CCC=NCCl + [H][H] (hydrogen): loss of hydrogen from the alcohol, 86.9, 47.6
- OCCC=NCCl = C=CC=NCCl + O (water): loss of water, 35.6, -12.1
- OCCC=NCCl + O (water) = OCCC=NCO + Cl (hydrogen chloride): exchange of chlorine for hydroxyl, 10.0, 11.6
- OCCC=NCCl + [H][H] (hydrogen) = OCCCNCCl: hydrogenation of the C=N bond, -104.1, -66.7
- C#CCOc1cccc(F)c1 + C (methane) = C#CC (propyne) + COc1cccc(F)c1: exchange of groups with methane, 1.9, -3.7
- C#CCOc1cccc(F)c1 + [H][H] (hydrogen) = C=CCOc1cccc(F)c1: hydrogenation of the C#C bond to C=C, -179.4, -142.8
- C#CCOc1cccc(F)c1 + O[N+](=O)[O-] (nitric acid) = C#CCOc1cc(F)cc([N+](=O)[O-])c1 + O (water): nitration of the aromatic ring with nitric acid, -122.7, -116.5
- C#CCOc1cccc(F)c1 + ClCl (chlorine) = C#CC(Cl)Oc1cccc(F)c1 + Cl (hydrogen chloride): chlorination of a saturated carbon, -114.3, -112.0
- O=[N+]([O-])CNS(=O)(=O)c1cccc(C(F)(F)F)c1 + C (methane) = Cc1cccc(S(=O)(=O)NC[N+](=O)[O-])c1 + FC(F)F (fluoroform): exchange of groups with methane, 11.7, 0.5
- O=[N+]([O-])CNS(=O)(=O)c1cccc(C(F)(F)F)c1 + 3 [H][H] (hydrogen) = NCNS(=O)(=O)c1cccc(C(F)(F)F)c1 + 2 O (water): reduction of the nitro group with hydrogen, -441.0, -430.0
- O=[N+]([O-])CNS(=O)(=O)c1cccc(C(F)(F)F)c1 + ClCl (chlorine) = O=[N+]([O-])CNS(=O)(=O)c1ccc(Cl)c(C(F)(F)F)c1 + Cl (hydrogen chloride): chlorination of the aromatic ring, -106.8, -103.1
- O=[N+]([O-])CNS(=O)(=O)c1cccc(C(F)(F)F)c1 + ClCl (chlorine) = O=[N+]([O-])CNS(=O)(=O)c1cccc(C(F)(F)F)c1Cl + Cl (hydrogen chloride): chlorination of the aromatic ring, -96.3, -91.4
- C=C(C)C(Nc1ccccc1)C(=O)O + Cl (hydrogen chloride) = CC(C)(Cl)C(Nc1ccccc1)C(=O)O: addition of hydrogen chloride to the C=C bond, -66.2, -17.8
- C=C(C)C(Nc1ccccc1)C(=O)O + Br (hydrogen bromide) = CC(C)(Br)C(Nc1ccccc1)C(=O)O: addition of hydrogen bromide to the C=C bond, -75.7, -24.6
- C=C(C)C(Nc1ccccc1)C(=O)O + O[N+](=O)[O-] (nitric acid) = C=C(C)C(Nc1cccc([N+](=O)[O-])c1)C(=O)O + O (water): nitration of the aromatic ring with nitric acid, -133.4, -126.7
- C=C(C)C(Nc1ccccc1)C(=O)O = C=C(C)CNc1ccccc1 + O=C=O (carbon dioxide): loss of carbon dioxide, -25.7, -71.5
- CC(=O)C1CCN(C(C)=O)CC1 + O (water) = CC(=O)N1CCC(C(C)(O)O)CC1: hydration of the carbonyl group, -22.0, 28.8
- CC(=O)C1CCN(C(C)=O)CC1 + ClCl (chlorine) = CC(=O)N1CCC(Cl)(C(C)=O)CC1 + Cl (hydrogen chloride): chlorination of a saturated carbon, -129.9, -125.9
- CC(=O)C1CCN(C(C)=O)CC1 + C (methane) = CC (ethane) + CC(=O)C1CCN(C=O)CC1: exchange of groups with methane, 29.6, 24.3
- CC(=O)C1CCN(C(C)=O)CC1 + C#N (hydrogen cyanide) = CC(=O)N1CCC(C(C)(O)C#N)CC1: addition of hydrogen cyanide to the carbonyl group, -45.7, 3.5
- N#Cc1ccc(CCOC=O)cc1 + C (methane) = CCOC=O + Cc1ccc(C#N)cc1: exchange of groups with methane, 8.2, -5.1
- N#Cc1ccc(CCOC=O)cc1 + ClCl (chlorine) = N#Cc1ccc(CCOC=O)c(Cl)c1 + Cl (hydrogen chloride): chlorination of the aromatic ring, -119.6, -116.2
- N#Cc1ccc(CCOC=O)cc1 + C (methane) = C#N (hydrogen cyanide) + Cc1ccc(CCOC=O)cc1: exchange of groups with methane, 37.3, 32.3
- N#Cc1ccc(CCOC=O)cc1 + OO (hydrogen peroxide) = N#Cc1ccc(CCOC(=O)O)cc1 + O (water): oxidation of the C(=O)-H group with hydrogen peroxide, -340.6, -334.3
- C=CC(=O)OCC(F)(F)F + BrBr (bromine) = O=C(OCC(F)(F)F)C(Br)CBr: addition of bromine to the C=C bond, -100.8, -52.1
- C=CC(=O)OCC(F)(F)F + Cl (hydrogen chloride) = O=C(CCCl)OCC(F)(F)F: addition of hydrogen chloride to the C=C bond, -56.8, -11.7
- C=CC(=O)OCC(F)(F)F + C=CC=C (1,3-butadiene) = O=C(OCC(F)(F)F)C1CC=CCC1: Diels-Alder reaction with 1,3-butadiene, -165.0, -102.3
- C=CC(=O)OCC(F)(F)F + O (water) = O=C(CCO)OCC(F)(F)F: addition of water to the C=C bond, -42.8, 4.8